# Calculated conformers (gas phase, atoms numbered as in the SMILES, hydrogens last, ±0.4 kJ/mol)

## C[C@@H]1CCC[C@@H]2CCC[C@H]2C1

conformer  shape                    ΔE (kJ/mol)
1          differs in other angles  0.00
2          differs in other angles  1.08
3          differs in other angles  6.98

## C[C@@H]1CCC[C@H]2CCC[C@H]2C1

conformer  shape                    ΔE (kJ/mol)
1          differs in other angles  0.00
2          differs in other angles  3.89
3          differs in other angles  9.56

## C[C@@H]1CCC[C@@H]2CCC[C@@H]3COCC[C@@]231

conformer  shape                                                                                                                                                                                                                     ΔE (kJ/mol)
1          C1 on C2 axial; C7 on C6 axial; C14 on C15 axial; C10 on C15 equatorial; C5 on C6 equatorial; C11 on C10 equatorial; C14 on C15 equatorial; C2 on C15 axial; C9 on C10 equatorial; C2 on C15 axial; C6 on C15 equatorial  0.00
2          differs in other angles                                                                                                                                                                                                   13.13
3          differs in other angles                                                                                                                                                                                                   30.22

## C[C@@H]1CCC[C@@H]2CCC[C@@H]3COCC[C@]231

conformer  shape                    ΔE (kJ/mol)
1          differs in other angles  0.00
2          differs in other angles  4.78
3          differs in other angles  15.92
4          differs in other angles  21.79
5          differs in other angles  32.59